Conformers (calculated, gas phase, atoms numbered as in the SMILES, hydrogens last, machine-learned potential, ±0.4 kJ/mol)

COC/C(=C\[C@H]1CO1)C1CC1:

conformer: shape, relative energy (kJ/mol)
1: C1-O2-C3-C4 -73°; O2-C3-C4-C5 119°; C4-C5-C6-C7 153°; C3-C4-C9-C10 -88°, 0.00
2: C1-O2-C3-C4 177°; O2-C3-C4-C5 124°; C4-C5-C6-C7 148°; C3-C4-C9-C10 -83°, 2.24
3: C1-O2-C3-C4 70°; O2-C3-C4-C5 23°; C4-C5-C6-C7 158°; C3-C4-C9-C10 -80°, 2.98
4: C1-O2-C3-C4 69°; O2-C3-C4-C5 26°; C4-C5-C6-C7 160°; C3-C4-C9-C10 158°, 3.39
5: C1-O2-C3-C4 68°; O2-C3-C4-C5 -131°; C4-C5-C6-C7 -114°; C3-C4-C9-C10 -140°, 9.24

O=C(/C=C/[C@H](O)CCO)CF:

1: O1-C2-C3-C4 0°; C3-C4-C5-O6 5°; C4-C5-O6-H15 -165°; C4-C5-C7-C8 -167°; C5-C7-C8-O9 -61°; hydrogen bond O6-H···O9 1.94 Å, 0.00
2: O1-C2-C3-C4 2°; C3-C4-C5-O6 10°; C4-C5-O6-H15 62°; C4-C5-C7-C8 -178°; C5-C7-C8-O9 -75°; hydrogen bond O9-H···O6 2.02 Å, 3.19
3: O1-C2-C3-C4 -6°; C3-C4-C5-O6 -1°; C4-C5-O6-H15 -86°; C4-C5-C7-C8 58°; C5-C7-C8-O9 61°; hydrogen bond O6-H···O9 1.94 Å, 5.27
4: O1-C2-C3-C4 2°; C3-C4-C5-O6 7°; C4-C5-O6-H15 68°; C4-C5-C7-C8 -172°; C5-C7-C8-O9 64°, 6.01
5: O1-C2-C3-C4 5°; C3-C4-C5-O6 -129°; C4-C5-O6-H15 -78°; C4-C5-C7-C8 50°; C5-C7-C8-O9 55°; hydrogen bond O6-H···O9 1.99 Å, 6.86

O=C(/C=C\[C@H](O)CCO)CF:

1: O1-C2-C3-C4 -12°; C3-C4-C5-O6 -157°; C4-C5-O6-H15 -169°; C4-C5-C7-C8 -165°; C5-C7-C8-O9 -59°; hydrogen bond O6-H···O9 1.98 Å, 0.00
2: O1-C2-C3-C4 -22°; C3-C4-C5-O6 -137°; C4-C5-O6-H15 -174°; C4-C5-C7-C8 -71°; C5-C7-C8-O9 -66°; hydrogen bond O9-H···O1 1.94 Å, 2.31
3: O1-C2-C3-C4 6°; C3-C4-C5-O6 34°; C4-C5-O6-H15 -54°; C4-C5-C7-C8 -171°; C5-C7-C8-O9 -69°; hydrogen bond O6-H···O1 1.75 Å; hydrogen bond O9-H···O6 2.01 Å, 2.90
4: O1-C2-C3-C4 -14°; C3-C4-C5-O6 -150°; C4-C5-O6-H15 70°; C4-C5-C7-C8 178°; C5-C7-C8-O9 -75°; hydrogen bond O9-H···O6 2.02 Å, 4.79
5: O1-C2-C3-C4 17°; C3-C4-C5-O6 -70°; C4-C5-O6-H15 72°; C4-C5-C7-C8 -174°; C5-C7-C8-O9 66°; hydrogen bond O6-H···O1 1.96 Å, 5.01

O=CN(CCl)CBr:

1: O1-C2-N3-C4 -179°; C2-N3-C4-Cl5 -106°; C2-N3-C6-Br7 -106°, 0.00
2: O1-C2-N3-C4 174°; C2-N3-C4-Cl5 -84°; C2-N3-C6-Br7 86°, 9.01

C=C[C@H](O/C=C/Cl)Oc1ccccc1:

1: C1-C2-C3-O4 132°; C2-C3-O4-C5 -62°; C3-O4-C5-C6 175°; C2-C3-O8-C9 -164°; C3-O8-C9-C10 168°, 0.00
2: C1-C2-C3-O4 -16°; C2-C3-O4-C5 -68°; C3-O4-C5-C6 -179°; C2-C3-O8-C9 -164°; C3-O8-C9-C10 170°, 1.15
3: C1-C2-C3-O4 145°; C2-C3-O4-C5 -61°; C3-O4-C5-C6 -12°; C2-C3-O8-C9 -161°; C3-O8-C9-C10 -15°, 3.09
4: C1-C2-C3-O4 -125°; C2-C3-O4-C5 87°; C3-O4-C5-C6 -8°; C2-C3-O8-C9 -165°; C3-O8-C9-C10 -8°, 4.61
5: C1-C2-C3-O4 -17°; C2-C3-O4-C5 -70°; C3-O4-C5-C6 -3°; C2-C3-O8-C9 -165°; C3-O8-C9-C10 -9°, 6.07

C=C[C@H](O/C=C\Cl)Oc1ccccc1:

1: C1-C2-C3-O4 133°; C2-C3-O4-C5 -63°; C3-O4-C5-C6 177°; C2-C3-O8-C9 -163°; C3-O8-C9-C10 -14°, 0.00
2: C1-C2-C3-O4 133°; C2-C3-O4-C5 -64°; C3-O4-C5-C6 -172°; C2-C3-O8-C9 -164°; C3-O8-C9-C10 166°, 0.02
3: C1-C2-C3-O4 -15°; C2-C3-O4-C5 -69°; C3-O4-C5-C6 173°; C2-C3-O8-C9 -163°; C3-O8-C9-C10 167°, 0.49
4: C1-C2-C3-O4 -109°; C2-C3-O4-C5 -66°; C3-O4-C5-C6 170°; C2-C3-O8-C9 -163°; C3-O8-C9-C10 -14°, 4.17